Vibrations, calculated (isolated molecules, harmonic)

C[Si](C)(C)[C@@H]1C[C@@](F)(/C=N/O)[C@@H]1NC(=O)O, C9H17FN2O3Si

Frequencies (harmonic, cm-1): 38, 50, 55, 71, 76, 98, 130, 144, 157, 167, 170, 181, 186, 192, 217, 222, 228, 258, 311, 329, 351, 374, 424, 463, 470, 490, 524, 532, 601, 621, 653, 681, 689, 703, 704, 717, 769, 772, 795, 853, 863, 871, 888, 926, 942, 965, 985, 986, 1023, 1061, 1093, 1173, 1179, 1198, 1222, 1237, 1259, 1273, 1287, 1288, 1293, 1296, 1324, 1343, 1399, 1451, 1456, 1459, 1464, 1468, 1474, 1481, 1482, 1562, 1702, 1802, 3023, 3027, 3030, 3039, 3070, 3082, 3104, 3104, 3106, 3108, 3126, 3129, 3132, 3153, 3639, 3816, 3841
Zero-point energy: 689 kJ/mol
Entropy at 298.15 K (vibrations below 60 cm^-1 counted as 60): 596.5 J/(mol K)
Rotational constants (GHz): 0.559, 0.348, 0.262

C[Si](C)(C)[C@@H]1C[C@@](F)(/C=N/O)[C@H]1NC(=O)O, C9H17FN2O3Si

Frequencies (harmonic, cm-1): 30, 44, 52, 66, 88, 92, 105, 144, 156, 167, 170, 178, 180, 201, 203, 211, 250, 256, 298, 317, 354, 400, 413, 425, 506, 514, 519, 566, 591, 622, 638, 664, 681, 703, 704, 741, 763, 777, 792, 863, 865, 870, 900, 923, 941, 959, 983, 1008, 1032, 1074, 1104, 1128, 1166, 1192, 1223, 1253, 1260, 1281, 1287, 1289, 1295, 1305, 1327, 1334, 1419, 1452, 1457, 1461, 1463, 1471, 1474, 1481, 1489, 1572, 1704, 1798, 3024, 3024, 3025, 3049, 3068, 3099, 3105, 3107, 3107, 3109, 3111, 3114, 3129, 3136, 3628, 3816, 3839
Zero-point energy: 689 kJ/mol
Entropy at 298.15 K (vibrations below 60 cm^-1 counted as 60): 598.4 J/(mol K)
Rotational constants (GHz): 0.515, 0.360, 0.280

C[Si](C)(C)[C@@H]1C[C@@](F)(/C=N\O)[C@H]1NC(=O)O, C9H17FN2O3Si

Frequencies (harmonic, cm-1): 21, 40, 43, 69, 81, 94, 113, 145, 148, 162, 165, 173, 185, 204, 207, 220, 251, 283, 295, 325, 384, 407, 422, 482, 510, 517, 577, 582, 626, 631, 652, 679, 684, 703, 704, 754, 764, 777, 788, 856, 861, 868, 869, 890, 905, 926, 979, 1002, 1022, 1058, 1091, 1140, 1166, 1188, 1222, 1244, 1261, 1276, 1288, 1292, 1297, 1299, 1326, 1340, 1377, 1401, 1457, 1460, 1463, 1470, 1472, 1477, 1480, 1573, 1718, 1805, 3021, 3025, 3026, 3076, 3085, 3105, 3106, 3106, 3107, 3108, 3110, 3111, 3145, 3191, 3630, 3816, 3834
Zero-point energy: 690 kJ/mol
Entropy at 298.15 K (vibrations below 60 cm^-1 counted as 60): 594.2 J/(mol K)
Rotational constants (GHz): 0.519, 0.390, 0.298

Oc1nc(Cl)nn1C(F)(F)F, C3HClF3N3O

Frequencies (harmonic, cm-1): 13, 75, 157, 200, 266, 316, 345, 369, 430, 464, 516, 539, 608, 633, 698, 740, 753, 818, 1008, 1113, 1172, 1225, 1253, 1305, 1321, 1381, 1469, 1584, 1632, 3802
Zero-point energy: 157 kJ/mol
Entropy at 298.15 K (vibrations below 60 cm^-1 counted as 60): 400.5 J/(mol K)
Rotational constants (GHz): 1.843, 0.632, 0.513

C#CNC(=O)Nc1ccc(C)cc1, C10H10N2O

Frequencies (harmonic, cm-1): 18, 29, 49, 92, 95, 161, 171, 300, 312, 340, 367, 384, 414, 417, 492, 506, 514, 550, 566, 650, 657, 699, 716, 748, 802, 824, 853, 884, 953, 989, 993, 1013, 1039, 1065, 1138, 1148, 1204, 1245, 1266, 1281, 1333, 1349, 1418, 1433, 1442, 1497, 1502, 1556, 1587, 1647, 1669, 1788, 2205, 3038, 3104, 3126, 3164, 3176, 3184, 3254, 3470, 3600, 3642
Zero-point energy: 473 kJ/mol
Entropy at 298.15 K (vibrations below 60 cm^-1 counted as 60): 470.7 J/(mol K)
Rotational constants (GHz): 2.127, 0.389, 0.329

COc1ccc(F)c([N+](=O)[O-])c1Oc1nnon1, C8H5FN4O5

Frequencies (harmonic, cm-1): 31, 51, 60, 60, 72, 119, 154, 162, 217, 227, 255, 261, 313, 343, 379, 388, 417, 450, 508, 530, 596, 624, 642, 692, 711, 737, 748, 751, 784, 800, 817, 826, 932, 942, 945, 1049, 1059, 1108, 1110, 1170, 1183, 1215, 1237, 1294, 1318, 1341, 1352, 1395, 1480, 1488, 1495, 1509, 1516, 1547, 1606, 1621, 1651, 1678, 3033, 3107, 3174, 3219, 3233
Zero-point energy: 381 kJ/mol
Entropy at 298.15 K (vibrations below 60 cm^-1 counted as 60): 522.6 J/(mol K)
Rotational constants (GHz): 0.601, 0.378, 0.260